Computed bonds broken and formed (isolated molecules, 298.15 K, bond dissociation enthalpies in kcal/mol, machine-learned potential, ±0.5 kcal/mol):

N#Cc1ccc(COO)cc1 + [H][H] → C#N + OOCc1ccccc1
Broken: C-C in N#Cc1ccc(COO)cc1 133.4, H-H in [H][H] 104.1
Formed: C-H in C#N 126.3, C-H in OOCc1ccccc1 112.9
ΔH = 237.5 - 239.2 = -1.7 kcal/mol